Vibrations, computed (gas phase, harmonic)

OCC[C@H]1NCCCO1, C6H13NO2:

Harmonic vibrations (cm^-1): 58, 133, 158, 229, 260, 320, 351, 438, 470, 506, 533, 543, 613, 789, 810, 871, 888, 915, 938, 962, 981, 1060, 1073, 1105, 1112, 1127, 1181, 1192, 1223, 1250, 1257, 1280, 1318, 1352, 1371, 1378, 1392, 1398, 1414, 1429, 1463, 1474, 1479, 1495, 1509, 1513, 1522, 2983, 2988, 2990, 3034, 3041, 3044, 3092, 3097, 3103, 3104, 3112, 3507, 3774
Zero-point energy: 124.4 kcal/mol
Entropy at 298.15 K (vibrations below 60 cm^-1 counted as 60): 381.9 J/(mol K)
Rotational constants (GHz): 3.353, 1.064, 0.862

OCCC1NCCN1, C5H12N2O:

Harmonic vibrations (cm^-1): 74, 114, 163, 167, 266, 323, 477, 492, 598, 681, 729, 806, 834, 842, 904, 922, 931, 977, 1021, 1054, 1095, 1102, 1110, 1139, 1165, 1206, 1241, 1275, 1298, 1326, 1343, 1346, 1370, 1398, 1418, 1448, 1467, 1484, 1491, 1511, 1521, 1526, 2994, 3013, 3026, 3061, 3072, 3090, 3098, 3107, 3131, 3467, 3496, 3694
Zero-point energy: 114.2 kcal/mol
Entropy at 298.15 K (vibrations below 60 cm^-1 counted as 60): 368.1 J/(mol K)
Rotational constants (GHz): 4.379, 1.318, 1.078

OCC[C@H]1NCCc2ncccc21, C10H14N2O:

Harmonic vibrations (cm^-1): 52, 60, 124, 154, 181, 245, 277, 304, 380, 405, 436, 456, 486, 497, 542, 603, 632, 683, 737, 769, 814, 828, 853, 890, 905, 950, 966, 971, 996, 996, 1045, 1078, 1094, 1116, 1132, 1150, 1163, 1195, 1206, 1232, 1238, 1253, 1269, 1290, 1323, 1326, 1349, 1378, 1388, 1392, 1401, 1462, 1472, 1480, 1486, 1491, 1498, 1507, 1518, 1617, 1634, 2982, 2994, 3030, 3034, 3046, 3088, 3091, 3095, 3103, 3173, 3188, 3209, 3465, 3665
Zero-point energy: 146.6 kcal/mol
Entropy at 298.15 K (vibrations below 60 cm^-1 counted as 60): 433.9 J/(mol K)
Rotational constants (GHz): 1.522, 0.555, 0.421

OCC[C@H]1NCc2ccccc2[C@H]1CCO, C13H19NO2:

Harmonic vibrations (cm^-1): 50, 51, 76, 90, 133, 151, 188, 211, 237, 252, 278, 303, 313, 354, 389, 403, 442, 467, 472, 517, 550, 608, 634, 678, 716, 730, 751, 784, 796, 832, 872, 891, 902, 922, 930, 958, 975, 999, 1002, 1032, 1057, 1066, 1080, 1104, 1112, 1138, 1140, 1155, 1164, 1174, 1208, 1217, 1223, 1227, 1241, 1256, 1278, 1298, 1312, 1328, 1332, 1348, 1369, 1378, 1393, 1394, 1400, 1412, 1459, 1470, 1479, 1485, 1488, 1501, 1522, 1525, 1528, 1532, 1628, 1652, 2970, 2988, 3008, 3015, 3018, 3025, 3042, 3064, 3076, 3079, 3085, 3092, 3161, 3164, 3188, 3204, 3480, 3604, 3849
Zero-point energy: 193.2 kcal/mol
Entropy at 298.15 K (vibrations below 60 cm^-1 counted as 60): 503.2 J/(mol K)
Rotational constants (GHz): 0.890, 0.368, 0.323

OCC[C@H]1Nc2ccnnc2C[C@@H]1CCF, C11H16FN3O:

Harmonic vibrations (cm^-1): 26, 35, 51, 75, 107, 122, 153, 192, 237, 260, 294, 303, 308, 380, 405, 419, 448, 471, 484, 520, 537, 570, 608, 626, 737, 750, 764, 802, 841, 846, 886, 915, 922, 952, 975, 982, 1008, 1041, 1064, 1079, 1084, 1104, 1119, 1120, 1131, 1174, 1186, 1201, 1220, 1242, 1244, 1259, 1276, 1296, 1315, 1321, 1326, 1352, 1370, 1394, 1406, 1417, 1426, 1428, 1454, 1475, 1480, 1484, 1491, 1513, 1527, 1532, 1606, 1636, 3014, 3035, 3042, 3048, 3062, 3063, 3068, 3078, 3085, 3100, 3105, 3119, 3178, 3195, 3620, 3859
Zero-point energy: 169.4 kcal/mol
Entropy at 298.15 K (vibrations below 60 cm^-1 counted as 60): 511.4 J/(mol K)
Rotational constants (GHz): 0.533, 0.469, 0.286

OCC[C@H]1O[C@H](CN[C@H]2CNC[C@@H]2O)[C@H]2SCNC[C@H]21, C13H25N3O3S:

Harmonic vibrations (cm^-1): 27, 40, 44, 58, 81, 101, 120, 129, 160, 172, 215, 221, 232, 247, 277, 284, 317, 348, 361, 372, 383, 425, 456, 494, 504, 515, 530, 559, 572, 608, 626, 646, 713, 728, 755, 762, 793, 824, 841, 857, 870, 889, 904, 912, 916, 934, 956, 958, 981, 985, 1013, 1025, 1050, 1061, 1069, 1083, 1097, 1099, 1117, 1123, 1130, 1140, 1141, 1150, 1168, 1178, 1207, 1216, 1233, 1236, 1246, 1254, 1262, 1284, 1300, 1307, 1310, 1320, 1327, 1329, 1338, 1339, 1351, 1355, 1364, 1377, 1379, 1397, 1404, 1411, 1419, 1430, 1450, 1468, 1479, 1481, 1488, 1490, 1493, 1502, 1507, 1510, 1514, 1522, 2992, 2996, 3000, 3004, 3022, 3039, 3039, 3049, 3050, 3056, 3058, 3060, 3077, 3087, 3089, 3098, 3105, 3111, 3127, 3134, 3506, 3521, 3540, 3686, 3734
Zero-point energy: 249.9 kcal/mol
Entropy at 298.15 K (vibrations below 60 cm^-1 counted as 60): 590.6 J/(mol K)
Rotational constants (GHz): 0.506, 0.196, 0.156